Computed reaction energies (isolated molecules, 298.15 K, from a machine-learned potential, ±0.03 eV)

{"reaction": "C=C(C)C=CC=CCO + C=CC=C (1,3-butadiene) = C=C(C)C1CC=CCC1C=CCO", "type": "Diels-Alder reaction with 1,3-butadiene", "delta_h_ev": -1.277, "delta_g_ev": -0.640, "log10_k": 10.8}
{"reaction": "C=C(C)C=CC=CCO + O (water) = CC(C)(O)C=CC=CCO", "type": "addition of water to the C=C bond", "delta_h_ev": -0.336, "delta_g_ev": 0.155, "log10_k": -2.6}
{"reaction": "C=C(C)C=CC=CCO + BrBr (bromine) = C=C(C)C(Br)C(Br)C=CCO", "type": "addition of bromine to the C=C bond", "delta_h_ev": -0.894, "delta_g_ev": -0.392, "log10_k": 6.6}
{"reaction": "C=C(C)C=CC=CCO + ClCl (chlorine) = C=C(C)C=CC=CC(O)Cl + Cl (hydrogen chloride)", "type": "chlorination of a saturated carbon", "delta_h_ev": -1.439, "delta_g_ev": -1.409, "log10_k": 23.8}
{"reaction": "C=C(C)C=CC=CCO + Br (hydrogen bromide) = C=C(C)C=CCC(Br)CO", "type": "addition of hydrogen bromide to the C=C bond", "delta_h_ev": -0.619, "delta_g_ev": -0.127, "log10_k": 2.1}
{"reaction": "C=C(C)C=CC=CCO + ClCl (chlorine) = C=C(C=CC=CCO)CCl + Cl (hydrogen chloride)", "type": "chlorination of a saturated carbon", "delta_h_ev": -1.144, "delta_g_ev": -1.120, "log10_k": 18.9}
{"reaction": "C=C(C)C=CC=CCO + BrBr (bromine) = C=C(C)C=CC(Br)C(Br)CO", "type": "addition of bromine to the C=C bond", "delta_h_ev": -1.060, "delta_g_ev": -0.561, "log10_k": 9.5}
{"reaction": "C=C(C)C=CC=CCO + [H][H] (hydrogen) = C=C(C)CCC=CCO", "type": "hydrogenation of the C=C bond", "delta_h_ev": -0.841, "delta_g_ev": -0.491, "log10_k": 8.3}